Electron affinities of radicals (computed, gas phase, 298.15 K, ±0.5 kcal/mol)

radical: anion; electron affinity (kcal/mol)
CCC=NC[NH]: CCC=NC[NH-]; 21.9
CNCN([C](N)C(C)=O)c1nc(C(C)(C)C)cc(OC)c1[N+](=O)[O-]: CNCN(c1nc(C(C)(C)C)cc(OC)c1[N+](=O)[O-])[C-](N)C(C)=O; 33.6
CNCN(c1nc(C(C)(C)C)cc(OC)c1[N+](=O)[O-])C([NH])C(C)=O: CNCN(c1nc(C(C)(C)C)cc(OC)c1[N+](=O)[O-])C([NH-])C(C)=O; 36.8
[CH2]C(=O)C(N)N(CNC)c1nc(C(C)(C)C)cc(OC)c1[N+](=O)[O-]: [CH2-]C(=O)C(N)N(CNC)c1nc(C(C)(C)C)cc(OC)c1[N+](=O)[O-]; 56.7
[O]C(=O)c1ccc2cc(C(=O)OC3CCOC3)ccc2c1: O=C([O-])c1ccc2cc(C(=O)OC3CCOC3)ccc2c1; 89.5
[NH]C12CCC([N+](=O)[O-])CCC1SC2: [NH-]C12CCC([N+](=O)[O-])CCC1SC2; 44.2
CCC=CC(=O)[CH]C(F)(F)F: CCC=CC(=O)[CH-]C(F)(F)F; 65.1
C=CCCC(C)C[O]: C=CCCC(C)C[O-]; 45.1
[NH]c1ccc2cn[nH]c2c1: [NH-]c1ccc2cn[nH]c2c1; 42.6
Nc1ccc2c(c1)[N]N=C2: Nc1ccc2cn[n-]c2c1; 59.4
C1[N]CC2OCOC2O1: C1[N-]CC2OCOC2O1; 33.9
[S]c1ccc2cccc(Br)c2c1: [S-]c1ccc2cccc(Br)c2c1; 61.5